Diels-Alder reaction with 1,3-butadiene with C=CC=C by substituent, computed (gas phase, 298.15 K, machine-learned potential, ±0.02 eV)

| substituent | molecule | product | reaction enthalpy (eV) |
| --- | --- | --- | --- |
| propargyl | C#CCc1cccc(C=C)c1 | C#CCc1cccc(C2CC=CCC2)c1 | -1.660 |
| cyanomethyl | C=Cc1cccc(CC#N)c1 | N#CCc1cccc(C2CC=CCC2)c1 | -1.658 |
| nitro | C=Cc1cccc([N+](=O)[O-])c1 | O=[N+]([O-])c1cccc(C2CC=CCC2)c1 | -1.648 |
| trifluoromethyl | C=Cc1cccc(C(F)(F)F)c1 | FC(F)(F)c1cccc(C2CC=CCC2)c1 | -1.640 |
| bromo | C=Cc1cccc(Br)c1 | Brc1cccc(C2CC=CCC2)c1 | -1.640 |
| acetoxy | C=Cc1cccc(OC(C)=O)c1 | CC(=O)Oc1cccc(C2CC=CCC2)c1 | -1.639 |
| methylsulfinyl | C=Cc1cccc(S(C)=O)c1 | CS(=O)c1cccc(C2CC=CCC2)c1 | -1.639 |
| 4-nitrophenyl | C=Cc1cccc(-c2ccc([N+](=O)[O-])cc2)c1 | O=[N+]([O-])c1ccc(-c2cccc(C3CC=CCC3)c2)cc1 | -1.639 |
| formyl | C=Cc1cccc(C=O)c1 | O=Cc1cccc(C2CC=CCC2)c1 | -1.639 |
| carboxy | C=Cc1cccc(C(=O)O)c1 | O=C(O)c1cccc(C2CC=CCC2)c1 | -1.638 |
| 4-cyanophenyl | C=Cc1cccc(-c2ccc(C#N)cc2)c1 | N#Cc1ccc(-c2cccc(C3CC=CCC3)c2)cc1 | -1.638 |
| carbamoyl | C=Cc1cccc(C(N)=O)c1 | NC(=O)c1cccc(C2CC=CCC2)c1 | -1.637 |
| 4-(trifluoromethyl)phenyl | C=Cc1cccc(-c2ccc(C(F)(F)F)cc2)c1 | FC(F)(F)c1ccc(-c2cccc(C3CC=CCC3)c2)cc1 | -1.635 |
| 4-chlorophenyl | C=Cc1cccc(-c2ccc(Cl)cc2)c1 | Clc1ccc(-c2cccc(C3CC=CCC3)c2)cc1 | -1.635 |
| difluoromethyl | C=Cc1cccc(C(F)F)c1 | FC(F)c1cccc(C2CC=CCC2)c1 | -1.635 |
| mercapto | C=Cc1cccc(S)c1 | Sc1cccc(C2CC=CCC2)c1 | -1.634 |
| fluoro | C=Cc1cccc(F)c1 | Fc1cccc(C2CC=CCC2)c1 | -1.634 |
| methylthio | C=Cc1cccc(SC)c1 | CSc1cccc(C2CC=CCC2)c1 | -1.633 |
| 4-fluorophenyl | C=Cc1cccc(-c2ccc(F)cc2)c1 | Fc1ccc(-c2cccc(C3CC=CCC3)c2)cc1 | -1.633 |
| dihydroxyboryl | C=Cc1cccc(B(O)O)c1 | OB(O)c1cccc(C2CC=CCC2)c1 | -1.632 |
| 2-oxopropyl | C=Cc1cccc(CC(C)=O)c1 | CC(=O)Cc1cccc(C2CC=CCC2)c1 | -1.632 |
| 2-furyl | C=Cc1cccc(-c2ccco2)c1 | C1=CCC(c2cccc(-c3ccco3)c2)CC1 | -1.631 |
| 4-methoxyphenyl | C=Cc1cccc(-c2ccc(OC)cc2)c1 | COc1ccc(-c2cccc(C3CC=CCC3)c2)cc1 | -1.630 |
| silyl | C=Cc1cccc([SiH3])c1 | [SiH3]c1cccc(C2CC=CCC2)c1 | -1.630 |
| 4-methylphenyl | C=Cc1cccc(-c2ccc(C)cc2)c1 | Cc1ccc(-c2cccc(C3CC=CCC3)c2)cc1 | -1.630 |
| acetamido | C=Cc1cccc(NC(C)=O)c1 | CC(=O)Nc1cccc(C2CC=CCC2)c1 | -1.630 |
| methoxymethyl | C=Cc1cccc(COC)c1 | COCc1cccc(C2CC=CCC2)c1 | -1.629 |
| isopropyl | C=Cc1cccc(C(C)C)c1 | CC(C)c1cccc(C2CC=CCC2)c1 | -1.629 |
| cyclobutyl | C=Cc1cccc(C2CCC2)c1 | C1=CCC(c2cccc(C3CCC3)c2)CC1 | -1.628 |
| vinyl | C=Cc1cccc(C=C)c1 | C=Cc1cccc(C2CC=CCC2)c1 | -1.628 |
| hydroxymethyl | C=Cc1cccc(CO)c1 | OCc1cccc(C2CC=CCC2)c1 | -1.627 |
| cyclopropyl | C=Cc1cccc(C2CC2)c1 | C1=CCC(c2cccc(C3CC3)c2)CC1 | -1.627 |
| tert-butyl | C=Cc1cccc(C(C)(C)C)c1 | CC(C)(C)c1cccc(C2CC=CCC2)c1 | -1.626 |
| 2-hydroxyethyl | C=Cc1cccc(CCO)c1 | OCCc1cccc(C2CC=CCC2)c1 | -1.625 |
| ethyl | C=Cc1cccc(CC)c1 | CCc1cccc(C2CC=CCC2)c1 | -1.625 |
| dimethylamino | C=Cc1cccc(N(C)C)c1 | CN(C)c1cccc(C2CC=CCC2)c1 | -1.625 |
| oxiranyl | C=Cc1cccc(C2CO2)c1 | C1=CCC(c2cccc(C3CO3)c2)CC1 | -1.624 |
| aminomethyl | C=Cc1cccc(CN)c1 | NCc1cccc(C2CC=CCC2)c1 | -1.623 |
| methoxy | C=Cc1cccc(OC)c1 | COc1cccc(C2CC=CCC2)c1 | -1.623 |
| amino | C=Cc1cccc(N)c1 | Nc1cccc(C2CC=CCC2)c1 | -1.623 |